# Calculated bond dissociation enthalpies (gas phase, 298.15 K, some bonds left out, ±0.6 kcal/mol)

## CC(=O)NN1CCC(C2CC2)CC1=O

bond,radicals formed,bond dissociation enthalpy (kcal/mol)
C-N,C[C]=O (acetyl radical) + [NH]N1CCC(C2CC2)CC1=O,75.8
N-N,CC([NH])=O + O=C1CC(C2CC2)CC[N]1,81.9
C-C,[CH3] (methyl radical) + O=[C]NN1CCC(C2CC2)CC1=O,89.5
C-H,CC(=O)NN1[CH]CC(C2CC2)CC1=O + [H] (hydrogen atom),93.3
N-H,CC(=O)[N]N1CCC(C2CC2)CC1=O + [H] (hydrogen atom),94.0
C-H,CC(=O)NN1CCC(C2CC2)[CH]C1=O + [H] (hydrogen atom),94.3
C-H,CC(=O)NN1CC[C](C2CC2)CC1=O + [H] (hydrogen atom),96.5
C-H,[CH2]C(=O)NN1CCC(C2CC2)CC1=O + [H] (hydrogen atom),98.4
C-C,CC(=O)NN1CC[CH]CC1=O + [CH]1CC1,99.1
C-H,CC(=O)NN1C[CH]C(C2CC2)CC1=O + [H] (hydrogen atom),100.1
C-H,CC(=O)NN1CCC([C]2CC2)CC1=O + [H] (hydrogen atom),106.7
C-H,CC(=O)NN1CCC(C2[CH]C2)CC1=O + [H] (hydrogen atom),108.9

## CC(=O)NN1CCC(C=O)CC1=O

bond,radicals formed,bond dissociation enthalpy (kcal/mol)
C-N,C[C]=O (acetyl radical) + [NH]N1CCC(C=O)CC1=O,76.3
C-C,CC(=O)NN1CC[CH]CC1=O + [CH]=O (formyl radical),82.3
N-N,CC([NH])=O + O=CC1CC[N]C(=O)C1,82.4
C-H,CC(=O)NN1CC[C](C=O)CC1=O + [H] (hydrogen atom),87.7
C-H,CC(=O)NN1CCC([C]=O)CC1=O + [H] (hydrogen atom),89.7
C-C,[CH3] (methyl radical) + O=[C]NN1CCC(C=O)CC1=O,90.4
C-H,CC(=O)NN1[CH]CC(C=O)CC1=O + [H] (hydrogen atom),93.4
C-H,CC(=O)NN1CCC(C=O)[CH]C1=O + [H] (hydrogen atom),94.6
N-H,CC(=O)[N]N1CCC(C=O)CC1=O + [H] (hydrogen atom),94.6
C-H,[CH2]C(=O)NN1CCC(C=O)CC1=O + [H] (hydrogen atom),98.7
C-H,CC(=O)NN1C[CH]C(C=O)CC1=O + [H] (hydrogen atom),100.2

## CC(=O)NN1CCC(Cc2ccccc2)CC1=O

bond,radicals formed,bond dissociation enthalpy (kcal/mol)
C-N,C[C]=O (acetyl radical) + [NH]N1CCC(Cc2ccccc2)CC1=O,75.6
C-C,CC(=O)NN1CC[CH]CC1=O + [CH2]c1ccccc1 (benzyl radical),78.0
N-N,CC([NH])=O + O=C1CC(Cc2ccccc2)CC[N]1,81.8
C-H,CC(=O)NN1CCC([CH]c2ccccc2)CC1=O + [H] (hydrogen atom),88.3
C-C,[CH3] (methyl radical) + O=[C]NN1CCC(Cc2ccccc2)CC1=O,89.3
C-H,CC(=O)NN1[CH]CC(Cc2ccccc2)CC1=O + [H] (hydrogen atom),93.4
N-H,CC(=O)[N]N1CCC(Cc2ccccc2)CC1=O + [H] (hydrogen atom),94.1
C-H,CC(=O)NN1CCC(Cc2ccccc2)[CH]C1=O + [H] (hydrogen atom),94.2
C-H,CC(=O)NN1CC[C](Cc2ccccc2)CC1=O + [H] (hydrogen atom),97.7
C-H,[CH2]C(=O)NN1CCC(Cc2ccccc2)CC1=O + [H] (hydrogen atom),98.5
C-H,CC(=O)NN1C[CH]C(Cc2ccccc2)CC1=O + [H] (hydrogen atom),99.1
C-C,[CH2]C1CCN(NC(C)=O)C(=O)C1 + [c]1ccccc1 (phenyl radical),103.6
C-H,CC(=O)NN1CCC(Cc2c[c]ccc2)CC1=O + [H] (hydrogen atom),111.6
C-H,CC(=O)NN1CCC(Cc2cc[c]cc2)CC1=O + [H] (hydrogen atom),112.0
C-H,CC(=O)NN1CCC(Cc2[c]cccc2)CC1=O + [H] (hydrogen atom),112.5

## CC(=O)NN1CCC(N(C)C)CC1=O

bond,radicals formed,bond dissociation enthalpy (kcal/mol)
C-N,C[C]=O (acetyl radical) + CN(C)C1CCN([NH])C(=O)C1,75.3
C-N,C[N]C1CCN(NC(C)=O)C(=O)C1 + [CH3] (methyl radical),76.9
C-N,CC(=O)NN1CC[CH]CC1=O + C[N]C,78.2
N-N,CC([NH])=O + CN(C)C1CC[N]C(=O)C1,81.0
C-C,[CH3] (methyl radical) + CN(C)C1CCN(N[C]=O)C(=O)C1,88.6
C-H,CC(=O)NN1CC[C](N(C)C)CC1=O + [H] (hydrogen atom),91.6
C-H,[CH2]N(C)C1CCN(NC(C)=O)C(=O)C1 + [H] (hydrogen atom),92.1
C-H,CC(=O)NN1[CH]CC(N(C)C)CC1=O + [H] (hydrogen atom),93.4
N-H,CC(=O)[N]N1CCC(N(C)C)CC1=O + [H] (hydrogen atom),93.8
C-H,CC(=O)NN1CCC(N(C)C)[CH]C1=O + [H] (hydrogen atom),93.9
C-H,[CH2]C(=O)NN1CCC(N(C)C)CC1=O + [H] (hydrogen atom),98.5
C-H,CC(=O)NN1C[CH]C(N(C)C)CC1=O + [H] (hydrogen atom),99.5

## CC(=O)NN1CCC(N)CC1=O

bond,radicals formed,bond dissociation enthalpy (kcal/mol)
C-N,C[C]=O (acetyl radical) + [NH]N1CCC(N)CC1=O,76.2
N-N,CC([NH])=O + NC1CC[N]C(=O)C1,82.1
C-N,CC(=O)NN1CC[CH]CC1=O + [NH2] (amino radical),87.5
C-C,[CH3] (methyl radical) + NC1CCN(N[C]=O)C(=O)C1,90.1
C-H,CC(=O)NN1CC[C](N)CC1=O + [H] (hydrogen atom),92.0
C-H,CC(=O)NN1[CH]CC(N)CC1=O + [H] (hydrogen atom),92.6
N-H,CC(=O)[N]N1CCC(N)CC1=O + [H] (hydrogen atom),94.5
C-H,CC(=O)NN1CCC(N)[CH]C1=O + [H] (hydrogen atom),95.8
C-H,[CH2]C(=O)NN1CCC(N)CC1=O + [H] (hydrogen atom),99.1
C-H,CC(=O)NN1C[CH]C(N)CC1=O + [H] (hydrogen atom),99.6
N-H,CC(=O)NN1CCC([NH])CC1=O + [H] (hydrogen atom),101.7

## CC(=O)NN1CCC(O)CC1=O

bond,radicals formed,bond dissociation enthalpy (kcal/mol)
C-N,C[C]=O (acetyl radical) + [NH]N1CCC(O)CC1=O,77.5
N-N,CC([NH])=O + O=C1CC(O)CC[N]1,83.2
C-C,[CH3] (methyl radical) + O=[C]NN1CCC(O)CC1=O,91.0
C-H,CC(=O)NN1[CH]CC(O)CC1=O + [H] (hydrogen atom),92.5
C-H,CC(=O)NN1CC[C](O)CC1=O + [H] (hydrogen atom),96.9
C-H,CC(=O)NN1CCC(O)[CH]C1=O + [H] (hydrogen atom),97.4
C-O,CC(=O)NN1CC[CH]CC1=O + [OH] (hydroxyl radical),97.7
C-H,[CH2]C(=O)NN1CCC(O)CC1=O + [H] (hydrogen atom),98.7
C-H,CC(=O)NN1C[CH]C(O)CC1=O + [H] (hydrogen atom),100.5
O-H,CC(=O)NN1CCC([O])CC1=O + [H] (hydrogen atom),108.8